**Reaction energies (calculated, isolated molecules, 298.15 K, ±0.7 kcal/mol)**

reaction	reaction enthalpy (kcal/mol)
NC1CCCCOC1 + ClCl ⇌ NC1CCC(Cl)COC1 + Cl	-31.5
NC1CCCCOC1 + ClCl ⇌ NC1COCCCC1Cl + Cl	-32.6
CC(=O)NC=C=Cc1ccc(C)cc1 + BrBr ⇌ CC(=O)NC=C(Br)C(Br)c1ccc(C)cc1	-38.9
CC(=O)NC=C=Cc1ccc(C)cc1 + C=CC=C ⇌ CC(=O)NC=C1CC=CCC1c1ccc(C)cc1	-49.9
[N-]=[N+]=CCc1ccc(N)cc1 + C ⇌ C=[N+]=[N-] + CCc1ccc(N)cc1	2.6
[N-]=[N+]=CCc1ccc(N)cc1 + ClCl ⇌ [N-]=[N+]=CC(Cl)c1ccc(N)cc1 + Cl	-30.3
CC(=O)OCC=CC(=O)CO + ClCl ⇌ CC(=O)OC(Cl)C=CC(=O)CO + Cl	-27.9
CC(=O)OCC=CC(=O)CO + O ⇌ CC(=O)O + O=C(C=CCO)CO	3.4
CSc1c[nH]c(N)n1 + ClCl ⇌ CSc1nc(N)[nH]c1Cl + Cl	-25.3
CSc1c[nH]c(N)n1 + OO ⇌ CS(=O)c1c[nH]c(N)n1 + O	-50.9
N#CC(CC1CO1)c1ccc(Cl)cc1 + ClCl ⇌ N#CC(CC1(Cl)CO1)c1ccc(Cl)cc1 + Cl	-31.4
N#CC(CC1CO1)c1ccc(Cl)cc1 + O ⇌ N#CC(CC(O)CO)c1ccc(Cl)cc1	-22.7